Deprotonation enthalpies, computed (isolated molecules, 298.15 K, from a machine-learned potential, ±2 kJ/mol)

CC(C)(C)C1CCCCC1C#N

ion formed	atom	deprotonation enthalpy (kJ/mol)
CC(C)(C)C1CCCC[C-]1C#N	C	1559

CC(C)(C)C1CCCCC1C(N)=O

ion formed	atom	deprotonation enthalpy (kJ/mol)
CC(C)(C)C1CCCCC1C([NH-])=O	N	1490
CC(C)(C)C1CCCC[C-]1C(N)=O	C	1558